# Isomers, calculated (isolated molecules, 298.15 K)

## C15H16N6O2S (±1 kcal/mol)

{"isomer": "O=C(N[C@@H]1CCCN(Cc2cnc3oncc3n2)C1)c1ccns1", "enthalpy_above_the_lowest_of_these_kcal_per_mol": 0.0}
{"isomer": "O[C@@H](c1ncco1)[C@@H]1NCCC[C@H]1Sc1cnc2cnncc2n1", "enthalpy_above_the_lowest_of_these_kcal_per_mol": 3.8}

## C7H13NO (±0.19 kcal/mol)

{"isomer": "C=CCC/N=C/CCO", "enthalpy_above_the_lowest_of_these_kcal_per_mol": 0.0}
{"isomer": "C=CCC/N=C\\CCO", "enthalpy_above_the_lowest_of_these_kcal_per_mol": 7.3}

## C11H16 (±0.2 kcal/mol)

{"isomer": "CC#C/C=C(\\C(C)C)C1CC1", "enthalpy_above_the_lowest_of_these_kcal_per_mol": 0.0}
{"isomer": "CC#C/C=C(/C(C)C)C1CC1", "enthalpy_above_the_lowest_of_these_kcal_per_mol": 1.6}